# Enthalpies of homolysis of CCCOCC(C)=O, calculated (gas phase, 298.15 K, ±1.9 kJ/mol)

bond: radicals formed; enthalpy of homolysis (kJ/mol)
C-H: [CH2]CCOCC(C)=O + hydrogen atom, [H]; 425
C-H: C[CH]COCC(C)=O + hydrogen atom, [H]; 418
C-H: CC[CH]OCC(C)=O + hydrogen atom, [H]; 401
C-H: [CH2]C(=O)COCCC + hydrogen atom, [H]; 400
C-C: methyl radical, [CH3] + [CH2]COCC(C)=O; 379
C-C: ethyl radical, [CH2]C + [CH2]OCC(C)=O; 364
C-O: [CH2]CC + CC(=O)C[O]; 358
C-C: CCCOC[C]=O + methyl radical, [CH3]; 354
C-H: CCCO[CH]C(C)=O + hydrogen atom, [H]; 351
C-C: [CH2]OCCC + acetyl radical, C[C]=O; 331
C-O: CCC[O] + [CH2]C(C)=O; 329